Isomers, computed (gas phase, 298.15 K)

C5H11NO (±0.007 eV)

isomer               relative enthalpy (eV)
CCO[C@@H]1C[C@H]1N   0.000
CCO[C@@H]1C[C@@H]1N  0.061

C9H17NSi (±0.02 eV)

isomer                         relative enthalpy (eV)
C=C(C)C[C@@H](C#N)[Si](C)(C)C  0.000
C=CC[C@@H](C#N)C[Si](C)(C)C    0.192

C9H14F3OP (±0.01 eV)

isomer                             relative enthalpy (eV)
CP(C)[C@@H]1C=CCC[C@H]1OC(F)(F)F   0.000
CP(C)[C@@H]1C=CCC[C@@H]1OC(F)(F)F  0.013

C7H10N2O2 (±0.009 eV)

isomer                         relative enthalpy (eV)
C#CCNC(=O)[C@@H](N)[C@@H]1CO1  0.000
C#CCNC(=O)[C@@H](N)[C@H]1CO1   0.032

C8H11BrO3 (±0.01 eV)

isomer                       relative enthalpy (eV)
C=C[C@@H](OC/C=C\Br)C(=O)OC  0.000
C=C[C@@H](OC/C=C/Br)C(=O)OC  0.009

C12H22O (±0.01 eV)

isomer                     relative enthalpy (eV)
C=C(CO/C=C/C(C)(C)C)C(C)C  0.000
C=C(CO/C=C\C(C)(C)C)C(C)C  0.077

C12H16N6O4S (±0.04 eV)

isomer                                                         relative enthalpy (eV)
CC(=O)[C@@](C)(CCn1cnnc1C(=O)OCCO)c1nnns1                      0.000
OCCO[C@@]1(Oc2ncn[nH]2)Cc2ncnnc2SC[C@H]1CO                     0.377
C#C[C@@H]1[C@@H]2SCO[C@@H]2C[C@@H](/C=N/O)N1[C@H](Nc1nnno1)OC  4.393

C12H13BrO (±0.03 eV)

isomer                        relative enthalpy (eV)
C=C(Br)CO/C=C\c1ccc(C)cc1     0.000
C=C[C@@H](Br)OC/C=C/c1ccccc1  0.046
C=CO[C@@H](Br)/C=C/Cc1ccccc1  0.076
C=CO[C@@H](/C=C\Br)Cc1ccccc1  0.106
C=C(CO/C=C\Br)Cc1ccccc1       0.195
COc1ccc(/C=C(/Br)C2CC2)cc1    0.387